Conformers of NC[C@@H]1CCCC[C@@]2(N)CCCCC[C@@H]12 (calculated, isolated molecules, atoms numbered as in the SMILES, hydrogens last, ±0.4 kJ/mol):

conformer	shape	relative energy (kJ/mol)
1	H16-N1-C2-C3 -70°; N1-C2-C3-C4 -69°; C7-C8-N9-H29 56°	0.00
2	H16-N1-C2-C3 -177°; N1-C2-C3-C4 55°; C7-C8-N9-H29 57°	6.47
3	H16-N1-C2-C3 171°; N1-C2-C3-C4 -69°; C7-C8-N9-H29 56°	11.75
4	H16-N1-C2-C3 -70°; N1-C2-C3-C4 -171°; C7-C8-N9-H29 163°	12.20